Deprotonation enthalpies (computed, isolated molecules, 298.15 K, machine-learned potential, ±0.02 eV):

**CC(=O)Nc1cccc(CCF)c1**

ion formed: atom; deprotonation enthalpy (eV)
CC(=O)[N-]c1cccc(CCF)c1: N; 14.969
[CH2-]C(=O)Nc1cccc(CCF)c1: C; 15.793

**FC(F)COCS**

FC(F)COC[S-]: S; 14.839

**CC(=O)OC(C)(C)CS(C)(=O)=O**

[CH2-]C(=O)OC(C)(C)CS(C)(=O)=O: C; 15.445
[CH2-]S(=O)(=O)CC(C)(C)OC(C)=O: C; 15.809

**NC1CCCC(O)C1**

NC1CCCC([O-])C1: O; 16.076
[NH-]C1CCCC(O)C1: N; 16.416

**O=C(O)C(COC(F)(F)F)c1ccccc1**

O=C([O-])C(COC(F)(F)F)c1ccccc1: O; 14.398

**CCCC(=O)OCC=O**

CCCC(=O)O[CH-]C=O: C; 15.476
CC[CH-]C(=O)OCC=O: C; 15.667